Computed bond lengths and angles (gas phase, atoms numbered as in the SMILES, hydrogens last)

CP(C)[C@@H]1CC[C@H]1OC(F)(F)F:

bond: length (Å)
C1-P2: 1.837
P2-C3: 1.836
P2-C4: 1.835
C4-C5: 1.553
C5-C6: 1.547
C6-C7: 1.533
C7-O8: 1.433
O8-C9: 1.336
C9-F10: 1.339
C9-F11: 1.339
C9-F12: 1.321
C7-C4: 1.530
C1-H13: 1.091
C1-H14: 1.089
C1-H15: 1.090
C3-H16: 1.089
C3-H17: 1.089
C3-H18: 1.091
C4-H19: 1.094
C5-H20: 1.089
C5-H21: 1.086
C6-H22: 1.087
C6-H23: 1.088
C7-H24: 1.091

angle: value (degrees)
C1-P2-C3: 99.6
C1-P2-C4: 98.3
C3-P2-C4: 99.0
P2-C4-C5: 119.2
P2-C4-C7: 118.6
C5-C4-C7: 86.9
C4-C5-C6: 88.3
C5-C6-C7: 87.1
C6-C7-O8: 118.9
C6-C7-C4: 89.6
O8-C7-C4: 112.9
C7-O8-C9: 115.5
O8-C9-F10: 112.7
O8-C9-F11: 112.6

C#CC(=C=O)CC#CC:

bond: length (Å)
C1#C2: 1.207
C2-C3: 1.420
C3=C4: 1.323
C4=O5: 1.159
C3-C6: 1.520
C6-C7: 1.463
C7#C8: 1.206
C8-C9: 1.459
C1-H10: 1.061
C6-H11: 1.091
C6-H12: 1.090
C9-H13: 1.088
C9-H14: 1.088
C9-H15: 1.088

angle: value (degrees)
C1-C2-C3: 177.7
C2-C3-C4: 119.0
C2-C3-C6: 121.7
C4-C3-C6: 119.3
C3-C4-O5: 178.6
C3-C6-C7: 112.4
C6-C7-C8: 178.9
C7-C8-C9: 179.8

O=C1N[C@@H](S)[C@@H]1Cl:

bond: length (Å)
O1=C2: 1.196
C2-N3: 1.370
N3-C4: 1.455
C4-S5: 1.799
C4-C6: 1.551
C6-Cl7: 1.757
C6-C2: 1.545
N3-H8: 1.006
C4-H9: 1.088
S5-H10: 1.339
C6-H11: 1.085

angle: value (degrees)
O1-C2-N3: 133.8
O1-C2-C6: 135.8
N3-C2-C6: 90.5
C2-N3-C4: 96.5
N3-C4-S5: 117.0
N3-C4-C6: 87.1
S5-C4-C6: 118.7
C4-C6-Cl7: 116.1
C4-C6-C2: 85.9
Cl7-C6-C2: 115.0

CC(=O)[SiH2]OC[N+](=O)[O-]:

bond: length (Å)
C1-C2: 1.502
C2=O3: 1.223
C2-Si4: 1.912
Si4-O5: 1.651
O5-C6: 1.365
C6-N7: 1.519
N7=O8: 1.213
N7-O9: 1.223
C1-H10: 1.092
C1-H11: 1.091
C1-H12: 1.087
Si4-H13: 1.474
Si4-H14: 1.469
C6-H15: 1.089
C6-H16: 1.085

angle: value (degrees)
C1-C2-O3: 121.8
C1-C2-Si4: 122.0
O3-C2-Si4: 116.2
C2-Si4-O5: 108.7
Si4-O5-C6: 128.4
O5-C6-N7: 111.7
C6-N7-O8: 116.5
C6-N7-O9: 117.4
O8-N7-O9: 126.1